**Reaction enthalpies from bond strengths, calculated (isolated molecules, 298.15 K, bond dissociation enthalpies in kJ/mol, ±3 kJ/mol)**

Cc1cnc(Cc2ccccc2)cn1 + hydrogen peroxide, OO → Oc1cnc(Cc2ccccc2)cn1 + methanol, CO
Broken: C-C in Cc1cnc(Cc2ccccc2)cn1 421.2, O-O in hydrogen peroxide, OO 209.5
Formed: C-O in Oc1cnc(Cc2ccccc2)cn1 476.7, C-O in methanol, CO 384.1
ΔH = 630.7 - 860.8 = -230.1 kJ/mol